Calculated bond dissociation enthalpies (gas phase, 298.15 K, machine-learned potential, ±1.8 kJ/mol):

CC(O)(O)CCl:

bond: radicals formed | bond dissociation enthalpy (kJ/mol)
- C-Cl: [CH2]C(C)(O)O + chlorine atom, [Cl] | 359
- C-C: C[C](O)O + [CH2]Cl | 365
- C-C: methyl radical, [CH3] + O[C](O)CCl | 367
- C-O: C[C](O)CCl + hydroxyl radical, [OH] | 410
- C-H: CC(O)(O)[CH]Cl + hydrogen atom, [H] | 419
- C-H: [CH2]C(O)(O)CCl + hydrogen atom, [H] | 432
- O-H: CC([O])(O)CCl + hydrogen atom, [H] | 455

COC(C)(CCl)OC:

- C-O: methyl radical, [CH3] + COC(C)([O])CCl | 355
- C-Cl: [CH2]C(C)(OC)OC + chlorine atom, [Cl] | 357
- C-O: methoxy radical, C[O] + CO[C](C)CCl | 358
- C-C: CO[C](C)OC + [CH2]Cl | 359
- C-C: CO[C](CCl)OC + methyl radical, [CH3] | 360
- C-H: [CH2]OC(C)(CCl)OC + hydrogen atom, [H] | 404
- C-H: COC(C)([CH]Cl)OC + hydrogen atom, [H] | 411
- C-H: [CH2]C(CCl)(OC)OC + hydrogen atom, [H] | 433

C#CC=NC(C)=O:

- C-C: C#CC=N[C]=O + methyl radical, [CH3] | 270
- C-N: C#CC=[N] + acetyl radical, C[C]=O | 324
- C-H: C#C[C]=NC(C)=O + hydrogen atom, [H] | 396
- C-H: C#CC=NC([CH2])=O + hydrogen atom, [H] | 405
- C-C: [C]#C + [CH]=NC(C)=O | 518
- C-H: [C]#CC=NC(C)=O + hydrogen atom, [H] | 559